Calculated reaction energies (isolated molecules, 298.15 K, ±2 to 5 kJ/mol)

| reaction | reaction enthalpy (kJ/mol) | ΔG (kJ/mol) |
| --- | --- | --- |
| C=CCCCCl + O → CC(O)CCCCl | -51.9 | -5.6 |
| CC(=O)NC(C)(C)CC#N + C → CC + CC(C)(CC#N)NC=O | 38.2 | 37.2 |
| O=C(CCNc1cnncn1)C1CCCc2nnsc2N1 + CN → CN=C(CCNc1cnncn1)C1CCCc2nnsc2N1 + O | 9.4 | 13.6 |